Effects of one substituent (calculated, isolated molecules, 298.15 K, ±0.6 kcal/mol)

**Bond dissociation enthalpy**

substituent	molecule	product	bond dissociation enthalpy (kcal/mol)
dimethylamino	CN(C)COCc1ccc(C#N)cc1	CN(C)CO[CH]c1ccc(C#N)cc1 + [H]	80.9
tert-butyl	CC(C)(C)COCc1ccc(C#N)cc1	CC(C)(C)CO[CH]c1ccc(C#N)cc1 + [H]	81.4
H	COCc1ccc(C#N)cc1	CO[CH]c1ccc(C#N)cc1 + [H]	81.5
4-pyridyl	N#Cc1ccc(COCc2ccncc2)cc1	N#Cc1ccc([CH]OCc2ccncc2)cc1 + [H]	82.2
chloromethyl	N#Cc1ccc(COCCCl)cc1	N#Cc1ccc([CH]OCCCl)cc1 + [H]	82.5
methoxycarbonyl	COC(=O)COCc1ccc(C#N)cc1	COC(=O)CO[CH]c1ccc(C#N)cc1 + [H]	83.5
oxiranyl	N#Cc1ccc(COCC2CO2)cc1	N#Cc1ccc([CH]OCC2CO2)cc1 + [H]	83.6
methylsulfonyl	CS(=O)(=O)COCc1ccc(C#N)cc1	CS(=O)(=O)CO[CH]c1ccc(C#N)cc1 + [H]	86.2

substituent	molecule	product	bond dissociation enthalpy (kcal/mol)
benzyl	CC(C)CC#CCc1ccccc1	[CH2]C(C)C + [C]#CCc1ccccc1	125.2
H	C#CCC(C)C	[C]#C + [CH2]C(C)C	125.8
2-oxopropyl	CC(=O)CC#CCC(C)C	[C]#CCC(C)=O + [CH2]C(C)C	126.1
fluoromethyl	CC(C)CC#CCF	[CH2]C(C)C + [C]#CCF	126.6
difluoromethyl	CC(C)CC#CC(F)F	[CH2]C(C)C + [C]#CC(F)F	128.0
methylsulfonyl	CC(C)CC#CS(C)(=O)=O	[CH2]C(C)C + [C]#CS(C)(=O)=O	128.7

**Hydrolysis of the C(=O)-N bond with O**

substituent	molecule	product	reaction enthalpy (kcal/mol)
bromo	O=C(O)N(F)Br	FNBr + O=C(O)O	-8.0
methylsulfonyl	CS(=O)(=O)N(F)C(=O)O	CS(=O)(=O)NF + O=C(O)O	-6.7
ethynyl	C#CN(F)C(=O)O	C#CNF + O=C(O)O	-5.1
2-furyl	O=C(O)N(F)c1ccco1	FNc1ccco1 + O=C(O)O	-4.4
H	O=C(O)NF	NF + O=C(O)O	-2.1
2-hydroxyethyl	O=C(O)N(F)CCO	O=C(O)O + OCCNF	-1.9